## Conformers, computed (gas phase, atoms numbered as in the SMILES, hydrogens last, ±0.4 kJ/mol)

### C=C(C)C[C@](N)(O)c1ccc(N)cc1

| conformer | shape | energy above the lowest (kJ/mol) |
| --- | --- | --- |
| 1 | C1-C2-C4-C5 -92°; C2-C4-C5-N6 175°; C4-C5-N6-H22 178°; C4-C5-O7-H24 -40°; C4-C5-C8-C9 -66° | 0.0 |
| 2 | C1-C2-C4-C5 -92°; C2-C4-C5-N6 176°; C4-C5-N6-H22 178°; C4-C5-O7-H24 -41°; C4-C5-C8-C9 112° | 0.3 |
| 3 | C1-C2-C4-C5 -99°; C2-C4-C5-N6 -65°; C4-C5-N6-H22 -64°; C4-C5-O7-H24 -172°; C4-C5-C8-C9 -94° | 6.9 |
| 4 | C1-C2-C4-C5 92°; C2-C4-C5-N6 -63°; C4-C5-N6-H22 55°; C4-C5-O7-H24 178°; C4-C5-C8-C9 -112° | 8.8 |
| 5 | C1-C2-C4-C5 76°; C2-C4-C5-N6 47°; C4-C5-N6-H22 176°; C4-C5-O7-H24 -177°; C4-C5-C8-C9 86° | 9.4 |

### N#CCN[C@H](C(=O)O)C(F)F

| conformer | shape | energy above the lowest (kJ/mol) |
| --- | --- | --- |
| 1 | C2-C3-N4-C5 65°; C3-N4-C5-C6 -149°; N4-C5-C6-O7 -166°; C5-C6-O8-H16 -2°; N4-C5-C9-F10 51°; hydrogen bond O8-H···N4 1.97 Å | 0.0 |
| 2 | C2-C3-N4-C5 56°; C3-N4-C5-C6 -91°; N4-C5-C6-O7 -36°; C5-C6-O8-H16 180°; N4-C5-C9-F10 172° | 1.6 |
| 3 | C2-C3-N4-C5 -57°; C3-N4-C5-C6 -72°; N4-C5-C6-O7 -89°; C5-C6-O8-H16 -179°; N4-C5-C9-F10 -173° | 5.5 |
| 4 | C2-C3-N4-C5 -169°; C3-N4-C5-C6 80°; N4-C5-C6-O7 -161°; C5-C6-O8-H16 -2°; N4-C5-C9-F10 65°; hydrogen bond O8-H···N4 2.01 Å | 8.1 |
| 5 | C2-C3-N4-C5 -176°; C3-N4-C5-C6 -71°; N4-C5-C6-O7 90°; C5-C6-O8-H16 178°; N4-C5-C9-F10 -177° | 11.1 |

### CNc1ncccc1F

| conformer | shape | energy above the lowest (kJ/mol) |
| --- | --- | --- |
| 1 | C1-N2-C3-N4 13° | 0.0 |
| 2 | C1-N2-C3-N4 -147° | 12.7 |